# Calculated enthalpies of isomers of C5H8O3 (isolated molecules, 298.15 K, from a machine-learned potential, ±0.18 kcal/mol)

isomer: ΔH relative to the lowest isomer listed (kcal/mol)
O=C(O)/C=C/CCO: 0.0
O=C(O)/C=C\CCO: 0.2